# Calculated bond strengths (isolated molecules, 298.15 K, from a machine-learned potential, ±2 kJ/mol)

## CC(C)(C)CC(=O)CCO

bond	radicals formed	bond dissociation enthalpy (kJ/mol)
C-C	C[C](C)C + [CH2]C(=O)CCO	336.2
C-C	[CH2]C(=O)CC(C)(C)C + [CH2]O	347.6
C-C	[CH2]C(C)(C)C + O=[C]CCO	354.2
C-C	CC(C)(C)C[C]=O + [CH2]CO	356.2
C-C	[CH3] + C[C](C)CC(=O)CCO	361.6
C-H	CC(C)(C)[CH]C(=O)CCO + [H]	385.8
C-H	CC(C)(C)CC(=O)[CH]CO + [H]	390.5
C-H	CC(C)(C)CC(=O)C[CH]O + [H]	395.3
C-O	[CH2]CC(=O)CC(C)(C)C + [OH]	402.8
C-H	[CH2]C(C)(C)CC(=O)CCO + [H]	427.8
O-H	CC(C)(C)CC(=O)CC[O] + [H]	449.8

## CC(=O)Oc1cscn1

bond	radicals formed	bond dissociation enthalpy (kJ/mol)
C-O	C[C]=O + [O]c1cscn1	303.2
C-C	[CH3] + O=[C]Oc1cscn1	396.1
C-H	[CH2]C(=O)Oc1cscn1 + [H]	410.7
C-O	CC([O])=O + [c]1cscn1	427.5
C-H	CC(=O)Oc1cs[c]n1 + [H]	470.1
C-H	CC(=O)Oc1[c]scn1 + [H]	497.6